## Calculated tautomeric equilibria (gas phase, 298.15 K, ±1.7 kJ/mol)

tautomer A,tautomer B,ΔH (A to B) (kJ/mol),ΔG (A to B) (kJ/mol),B at equilibrium (%)
CC=CC(=O)CS(C)(=O)=O,C=CCC(=O)CS(C)(=O)=O,17.7,17.4,<1
C=CCC(O)=CS(C)(=O)=O,C=CCC(=O)CS(C)(=O)=O,-14.8,-17.3,>99
CC=CC(O)=CS(C)(=O)=O,C=CCC(=O)CS(C)(=O)=O,6.5,4.1,16
C=CC=C(O)CS(C)(=O)=O,C=CCC(=O)CS(C)(=O)=O,-9.7,-12.5,>99
CC=CC(O)=C[N+](=O)[O-],C=CCC(=O)C[N+](=O)[O-],28.0,21.7,<1
CC=CC(O)=C=[N+]([O-])O,C=CCC(=O)C[N+](=O)[O-],-183.4,-181.4,>99
C=CC=C(O)C[N+](=O)[O-],C=CCC(=O)C[N+](=O)[O-],-8.7,-13.1,>99
C=CCC(O)=C=[N+]([O-])O,C=CCC(=O)C[N+](=O)[O-],-196.1,-193.7,>99
C=CCCC(O)=CCO,C=CCCC(=O)CCO,-41.8,-42.8,>99
C=CCC=C(O)CCO,C=CCCC(=O)CCO,-46.1,-45.9,>99
C=CCCC(O)=CO,C=CCCC(=O)CO,-39.2,-42.1,>99
C=CCCC(O)C=O,C=CCCC(=O)CO,-15.4,-16.2,>99
C=CCC=C(O)CO,C=CCCC(=O)CO,-49.5,-49.2,>99
CC#CCC(O)=CCOC,CC#CCC(=O)CCOC,-31.2,-34.5,>99
CC#CC=C(O)CCOC,CC#CCC(=O)CCOC,-13.8,-14.1,>99
CC#CCC(O)=CN,CC#CCC(=O)CN,-30.5,-33.6,>99
CC#CCC(O)C=N,CC#CCC(=O)CN,-23.6,-28.2,>99
CC#CC=C(O)CN,CC#CCC(=O)CN,-14.8,-18.0,>99